Computed conformers (isolated molecules, atoms numbered as in the SMILES, hydrogens last, ±0.004 eV)

CC(=O)Nc1ccccc1Cc1cnoc1

conformer: shape, energy above the lowest (eV)
- 1: C1-C2-N4-C5 179°; C2-N4-C5-C6 20°; C9-C10-C11-C12 109°; C10-C11-C12-C13 170°, 0.000
- 2: C1-C2-N4-C5 176°; C2-N4-C5-C6 -20°; C9-C10-C11-C12 -108°; C10-C11-C12-C13 -169°, 0.004
- 3: C1-C2-N4-C5 -178°; C2-N4-C5-C6 -128°; C9-C10-C11-C12 -130°; C10-C11-C12-C13 43°, 0.009
- 4: C1-C2-N4-C5 177°; C2-N4-C5-C6 -20°; C9-C10-C11-C12 -114°; C10-C11-C12-C13 41°, 0.011
- 5: C1-C2-N4-C5 178°; C2-N4-C5-C6 -127°; C9-C10-C11-C12 -127°; C10-C11-C12-C13 -129°, 0.043

CC(=O)Nc1ccccc1N(C)[C@H](Cl)[P@@](C)[N@]1C[C@@]1(O)S

- 1: C1-C2-N4-C5 -6°; C2-N4-C5-C6 -28°; C9-C10-N11-C12 -40°; C10-N11-C13-Cl14 -80°; N11-C13-P15-C16 -178°, 0.000
- 2: C1-C2-N4-C5 175°; C2-N4-C5-C6 2°; C9-C10-N11-C12 -53°; C10-N11-C13-Cl14 -78°; N11-C13-P15-C16 -174°, 0.011
- 3: C1-C2-N4-C5 174°; C2-N4-C5-C6 -23°; C9-C10-N11-C12 107°; C10-N11-C13-Cl14 75°; N11-C13-P15-C16 -175°, 0.109
- 4: C1-C2-N4-C5 179°; C2-N4-C5-C6 19°; C9-C10-N11-C12 33°; C10-N11-C13-Cl14 -136°; N11-C13-P15-C16 -164°, 0.126
- 5: C1-C2-N4-C5 174°; C2-N4-C5-C6 1°; C9-C10-N11-C12 -60°; C10-N11-C13-Cl14 -78°; N11-C13-P15-C16 -39°, 0.188

CC(=O)Nc1ccccc1N(C)[C@H]1Cc2ncncc2[C@@H]1F

- 1: C1-C2-N4-C5 -177°; C2-N4-C5-C6 -12°; C9-C10-N11-C12 -46°; C10-N11-C13-C14 -63°, 0.000
- 2: C1-C2-N4-C5 -180°; C2-N4-C5-C6 -12°; C9-C10-N11-C12 -45°; C10-N11-C13-C14 -62°, 0.000
- 3: C1-C2-N4-C5 -179°; C2-N4-C5-C6 6°; C9-C10-N11-C12 -81°; C10-N11-C13-C14 52°, 0.006
- 4: C1-C2-N4-C5 -177°; C2-N4-C5-C6 -5°; C9-C10-N11-C12 77°; C10-N11-C13-C14 -171°, 0.052